## Calculated tautomers (isolated molecules, 298.15 K, ±1.4 to 3 kJ/mol)

tautomer A,tautomer B,ΔH (A to B) (kJ/mol),ΔG (A to B) (kJ/mol)
C=C(O)CC(=O)c1cccc([N+](=O)[O-])c1,CC(=O)CC(=O)c1cccc([N+](=O)[O-])c1,-47,-50
C=C(O)C=C(O)c1cccc([N+](=O)[O-])c1,CC(=O)CC(=O)c1cccc([N+](=O)[O-])c1,-59,-61
CC(O)=CC(=O)c1cccc([N+](=O)[O-])c1,CC(=O)CC(=O)c1cccc([N+](=O)[O-])c1,18,15
CC(=O)C=C(O)c1cccc([N+](=O)[O-])c1,CC(=O)CC(=O)c1cccc([N+](=O)[O-])c1,16,15
COc1[nH]nc2c1CCCC(CN)C2,COc1n[nH]c2c1CCCC(CN)C2,-23,-24
COC(=O)C1C=CC(=C(CCO)c2nnco2)C=C1,COC(=O)c1ccc(C(CCO)c2nnco2)cc1,-122,-125
COC(=O)c1ccc(C(CCO)=C2NN=CO2)cc1,COC(=O)c1ccc(C(CCO)c2nnco2)cc1,-66,-69
COC(O)=c1ccc(=C(CCO)c2nnco2)cc1,COC(=O)c1ccc(C(CCO)c2nnco2)cc1,-169,-169
OC1=CC(Cl)CCN1Cc1ccccc1,O=C1CC(Cl)CCN1Cc1ccccc1,-91,-90
CC(=O)OCN=C(O)CN(C)C,CC(=O)OCNC(=O)CN(C)C,-61,-62
C=C(O)OCNC(O)=CN(C)C,CC(=O)OCNC(=O)CN(C)C,-212,-215
C=C(O)OCNC(=O)CN(C)C,CC(=O)OCNC(=O)CN(C)C,-112,-115
CC(=O)OCNC(O)=CN(C)C,CC(=O)OCNC(=O)CN(C)C,-95,-95
CC(S)C=[N+]([O-])O,CC(S)C[N+](=O)[O-],-46,-46